## Geometry (computed, gas phase, Å, at the energy minimum)

### C=C(C)CC[C@@H](Cl)c1cccs1, C10H13ClS

25
C=C(C)CC[C@@H](Cl)c1cccs1 C10H13ClS
C 0.152 0.940 -2.127
C -1.005 0.757 -1.487
C -2.077 1.808 -1.474
C -1.296 -0.518 -0.742
C -1.509 -0.311 0.761
C -0.285 0.298 1.428
Cl -0.681 0.635 3.160
C 0.941 -0.539 1.328
C 2.159 -0.151 0.840
C 3.115 -1.203 0.838
C 2.600 -2.369 1.325
S 0.961 -2.197 1.789
H 0.919 0.178 -2.124
H 0.354 1.854 -2.670
H -1.802 2.657 -2.095
H -3.020 1.400 -1.840
H -2.262 2.174 -0.462
H -2.204 -0.970 -1.150
H -0.482 -1.226 -0.901
H -2.362 0.342 0.944
H -1.732 -1.267 1.237
H -0.063 1.271 0.994
H 2.352 0.853 0.492
H 4.132 -1.098 0.494
H 3.095 -3.317 1.445

Rotational constants (GHz): 0.913, 0.541, 0.413

### C=C(C)CC[C@@H](F)Cl, C6H10ClF

18
C=C(C)CC[C@@H](F)Cl C6H10ClF
C -0.761 -1.879 0.396
C -0.821 -0.687 -0.202
C -0.969 -0.551 -1.689
C -0.735 0.590 0.589
C 0.543 1.385 0.318
C 1.798 0.610 0.623
F 2.891 1.346 0.259
Cl 1.933 0.245 2.360
H -0.652 -1.961 1.469
H -0.821 -2.797 -0.173
H -1.852 0.043 -1.934
H -0.111 -0.042 -2.131
H -1.064 -1.525 -2.165
H -0.801 0.369 1.654
H -1.585 1.229 0.336
H 0.604 1.673 -0.733
H 0.556 2.299 0.911
H 1.847 -0.347 0.111

Rotational constants (GHz): 2.535, 1.018, 0.863

### C=C[C@@H](Cl)CC, C5H9Cl

15
C=C[C@@H](Cl)CC C5H9Cl
C -2.164 0.475 -1.428
C -1.501 0.594 -0.280
C -0.016 0.525 -0.185
Cl 0.587 2.104 0.457
C 0.463 -0.608 0.709
C 1.975 -0.755 0.753
H -3.243 0.503 -1.460
H -1.639 0.351 -2.366
H -2.032 0.730 0.656
H 0.422 0.437 -1.178
H 0.061 -0.452 1.712
H 0.008 -1.522 0.320
H 2.259 -1.613 1.359
H 2.440 0.132 1.177
H 2.378 -0.902 -0.249

Rotational constants (GHz): 3.484, 2.093, 1.426